**Reaction energies (calculated, isolated molecules, 298.15 K, machine-learned potential, ±0.7 kcal/mol)**

reaction                                                                               ΔH (kcal/mol)
N#Cc1ccc(C(=O)C(=O)F)cc1 + C = C#N + Cc1ccc(C(=O)C(=O)F)cc1                            5.8
N#Cc1ccc(C(=O)C(=O)F)cc1 + O[N+](=O)[O-] = N#Cc1ccc(C(=O)C(=O)F)c([N+](=O)[O-])c1 + O  -23.7
N#Cc1ccc(C(=O)C(=O)F)cc1 + O[N+](=O)[O-] = N#Cc1ccc(C(=O)C(=O)F)cc1[N+](=O)[O-] + O    -21.3
N#Cc1ccc(C(=O)C(=O)F)cc1 + ClCl = N#Cc1ccc(C(=O)C(=O)F)cc1Cl + Cl                      -26.4
COC(=O)c1coc(SC)n1 + ClCl = COC(=O)c1nc(SC)oc1Cl + Cl                                  -24.2
COC(=O)c1coc(SC)n1 + O = CO + CSc1nc(C(=O)O)co1                                        4.6
COC(=O)c1coc(SC)n1 + ClCl = CSc1nc(C(=O)OCCl)co1 + Cl                                  -27.9
COC(=O)c1coc(SC)n1 + ClCl = COC(=O)c1coc(SCCl)n1 + Cl                                  -24.6